**Electron affinities of radicals (computed, isolated molecules, 298.15 K, ±3 kJ/mol)**

{"radical": "COC(=O)c1cccc(C=C[CH]C=O)c1", "anion": "COC(=O)c1cccc(C=C[CH-]C=O)c1", "electron_affinity_kj_per_mol": 216.8}
{"radical": "CSc1cc(C[O])nc(C(C)(C)C)c1", "anion": "CSc1cc(C[O-])nc(C(C)(C)C)c1", "electron_affinity_kj_per_mol": 221.7}
{"radical": "COC(=O)[C](OC(F)(F)F)c1ccccc1", "anion": "COC(=O)[C-](OC(F)(F)F)c1ccccc1", "electron_affinity_kj_per_mol": 229.9}
{"radical": "[NH]C(=O)c1csc(C(F)(F)F)n1", "anion": "[NH-]C(=O)c1csc(C(F)(F)F)n1", "electron_affinity_kj_per_mol": 327.7}
{"radical": "[CH2]C(=O)C=CSC(C=C)c1cccs1", "anion": "C=CC(SC=CC([CH2-])=O)c1cccs1", "electron_affinity_kj_per_mol": 210.9}
{"radical": "Cc1cc(C=N[O])c(Br)c2cncc(NC(=O)c3cccnc3)c12", "anion": "Cc1cc(C=N[O-])c(Br)c2cncc(NC(=O)c3cccnc3)c12", "electron_affinity_kj_per_mol": 254.1}
{"radical": "Cc1cc(C=NO)c(Br)c2cncc([N]C(=O)c3cccnc3)c12", "anion": "Cc1cc(C=NO)c(Br)c2cncc([N-]C(=O)c3cccnc3)c12", "electron_affinity_kj_per_mol": 320.7}